## Calculated tautomeric equilibria (gas phase, 298.15 K, machine-learned potential, ±0.6 kcal/mol)

tautomer A	tautomer B	ΔH (A to B) (kcal/mol)	ΔG (A to B) (kcal/mol)
COCC(=O)Nc1cccc(Br)c1	COC=C(O)Nc1cccc(Br)c1	25.9	26.0
COCC(=O)Nc1cccc(Br)c1	COCC(O)=Nc1cccc(Br)c1	14.5	14.9
COCC(=O)Nc1cccc(C#N)c1	COCC(O)=Nc1cccc(C#N)c1	13.8	13.7
COCC(=O)Nc1cccc(C#N)c1	COC=C(O)Nc1cccc(C#N)c1	26.0	25.9
COCC(=O)Nc1cccc(C(=O)OC)c1	COCC(O)=Nc1cccc(C(=O)OC)c1	14.6	15.1
COCC(=O)Nc1cccc(C(=O)OC)c1	COC=C(O)Nc1cccc(C(=O)OC)c1	25.5	25.3